Calculated tautomers (isolated molecules, 298.15 K, ±0.4 kcal/mol)

tautomer A: tautomer B | ΔH (A to B) (kcal/mol) | ΔG (A to B) (kcal/mol)
- CCN=C(O)NCC#N: CCNC(=O)NCC#N | -16.3 | -16.4
- CCNC(O)=NCC#N: CCNC(=O)NCC#N | -13.1 | -13.6
- CCN=C(O)NC=C(C)O: CCNC(=O)NCC(C)=O | -23.4 | -24.9
- C=C(O)CN=C(O)NCC: CCNC(=O)NCC(C)=O | -27.9 | -29.2
- CCN=C(O)NCC(C)=O: CCNC(=O)NCC(C)=O | -17.1 | -17.1
- CCNC(=O)NC=C(C)O: CCNC(=O)NCC(C)=O | -7.0 | -8.3
- CCN=C(O)NCCO: CCNC(=O)NCCO | -16.2 | -16.3
- CCNC(O)=NCCO: CCNC(=O)NCCO | -15.2 | -15.6
- CCN=C(O)NCCl: CCNC(=O)NCCl | -16.6 | -17.4
- CCNC(O)=NCCl: CCNC(=O)NCCl | -14.0 | -14.3
- CCN=C(O)NCO: CCNC(=O)NCO | -17.4 | -17.6
- CCNC(O)=NCO: CCNC(=O)NCO | -16.0 | -16.3
- CCNC(O)=N[N+](=O)[O-]: CCNC(=O)N[N+](=O)[O-] | -5.1 | -5.7
- CCN=C(O)N[N+](=O)[O-]: CCNC(=O)N[N+](=O)[O-] | -17.4 | -17.5
- CN(C)N=C(O)NC1CC1: CN(C)NC(=O)NC1CC1 | -10.3 | -10.5
- CN(C)NC(O)=NC1CC1: CN(C)NC(=O)NC1CC1 | -15.3 | -15.6
- CN(C)NC(=O)NC=C(O)O: CN(C)NC(=O)NCC(=O)O | -19.7 | -20.3
- CN(C)NC(O)=NC=C(O)O: CN(C)NC(=O)NCC(=O)O | -35.9 | -35.8
- CN(C)N=C(O)NC=C(O)O: CN(C)NC(=O)NCC(=O)O | -30.4 | -31.0
- CN(C)NC(O)=NCC(=O)O: CN(C)NC(=O)NCC(=O)O | -15.8 | -16.0